Isomers (computed, gas phase, 298.15 K):

**C10H16O6 (±0.3 kcal/mol)**

{"isomer": "O=C(O)[C@@]12OCO[C@@H]1C[C@H](O)C[C@H]2CCO", "relative_enthalpy_kcal_per_mol": 0.0}
{"isomer": "O=C(O)[C@@]12OCO[C@@H]1C[C@@H](O)C[C@H]2CCO", "relative_enthalpy_kcal_per_mol": 1.4}
{"isomer": "O=C(O)[C@@]12OCO[C@@H]1C[C@@H](O)C[C@@H]2CCO", "relative_enthalpy_kcal_per_mol": 3.9}
{"isomer": "O=C(O)[C@@]12OCO[C@H]1C[C@@H](O)C[C@H]2CCO", "relative_enthalpy_kcal_per_mol": 8.2}

**C11H20N2O4S2 (±0.8 kcal/mol)**

{"isomer": "C[C@@H]1CN(C(=O)O)[C@H](SCS(=O)(=O)C2CC2)N[C@H]1C", "relative_enthalpy_kcal_per_mol": 0.0}
{"isomer": "C=C(N)CN(CO)[C@@]1(S(C)(=O)=O)CC[C@@H](C=O)CS1", "relative_enthalpy_kcal_per_mol": 26.0}

**C13H19NO (±0.7 kcal/mol)**

{"isomer": "CC(=O)NC(C)(C)CCc1ccccc1", "relative_enthalpy_kcal_per_mol": 0.0}
{"isomer": "CC(=O)NCCCCCc1ccccc1", "relative_enthalpy_kcal_per_mol": 4.7}
{"isomer": "CC(C)(C)c1cccc(C(=O)CCN)c1", "relative_enthalpy_kcal_per_mol": 13.5}
{"isomer": "CC(C)C[C@@H](CC=O)c1ccc(N)cc1", "relative_enthalpy_kcal_per_mol": 17.3}
{"isomer": "CC(C)(C)/C=C(\\O)Cc1ccc(N)cc1", "relative_enthalpy_kcal_per_mol": 21.4}
{"isomer": "CC(C)CC(=O)c1cccc(N(C)C)c1", "relative_enthalpy_kcal_per_mol": 23.8}
{"isomer": "CCC/C(=N\\CCc1ccccc1)OC", "relative_enthalpy_kcal_per_mol": 27.2}
{"isomer": "C=C[C@@H](N/C=C\\c1ccco1)C(C)(C)C", "relative_enthalpy_kcal_per_mol": 53.7}

**C6H7F3O3 (±0.5 kcal/mol)**

{"isomer": "CC(=O)O/C=C/COC(F)(F)F", "relative_enthalpy_kcal_per_mol": 0.0}
{"isomer": "O=C(/C=C/OC(F)(F)F)CCO", "relative_enthalpy_kcal_per_mol": 9.7}
{"isomer": "COCOC(=O)/C=C/C(F)(F)F", "relative_enthalpy_kcal_per_mol": 10.7}
{"isomer": "O=C[C@@H](/C=C\\CO)OC(F)(F)F", "relative_enthalpy_kcal_per_mol": 19.8}
{"isomer": "CO[C@@H](C=O)/C=C/OC(F)(F)F", "relative_enthalpy_kcal_per_mol": 29.5}